Bond strengths (computed, isolated molecules, 298.15 K, ±2 kJ/mol)

CSC1CC(=O)N(CN)C1

bond,radicals formed,bond dissociation enthalpy (kJ/mol)
C-S,[CH3] (methyl radical) + NCN1CC([S])CC1=O,311
C-S,C[S] + NCN1C[CH]CC1=O,296
C-N,CSC1C[N]C(=O)C1 + [CH2]N,377
C-N,[CH2]N1CC(SC)CC1=O + [NH2] (amino radical),340
C-H,[CH2]SC1CC(=O)N(CN)C1 + [H] (hydrogen atom),394
C-H,CS[C]1CC(=O)N(CN)C1 + [H] (hydrogen atom),383
C-H,CSC1[CH]C(=O)N(CN)C1 + [H] (hydrogen atom),399
C-H,CSC1CC(=O)N([CH]N)C1 + [H] (hydrogen atom),390
N-H,CSC1CC(=O)N(C[NH])C1 + [H] (hydrogen atom),425
C-H,CSC1[CH]N(CN)C(=O)C1 + [H] (hydrogen atom),378

C#CCC1CCC(S)C1

bond,radicals formed,bond dissociation enthalpy (kJ/mol)
C-C,[C]#C + [CH2]C1CCC(S)C1,526
C-C,C#C[CH2] + SC1C[CH]CC1,317
C-S,C#CCC1C[CH]CC1 + [SH] (sulfanyl radical),301
C-H,[C]#CCC1CCC(S)C1 + [H] (hydrogen atom),557
C-H,C#C[CH]C1CCC(S)C1 + [H] (hydrogen atom),374
C-H,C#CC[C]1CCC(S)C1 + [H] (hydrogen atom),401
C-H,C#CCC1[CH]CC(S)C1 + [H] (hydrogen atom),406
C-H,C#CCC1C[CH]C(S)C1 + [H] (hydrogen atom),402
C-H,C#CCC1CC[C](S)C1 + [H] (hydrogen atom),381
S-H,C#CCC1CCC([S])C1 + [H] (hydrogen atom),365
C-H,C#CCC1[CH]C(S)CC1 + [H] (hydrogen atom),399

CC(CCN)C(C)(C)C

bond,radicals formed,bond dissociation enthalpy (kJ/mol)
C-C,[CH3] (methyl radical) + CC(C)(C)[CH]CCN,357
C-C,C[CH]C(C)(C)C + [CH2]CN,356
C-C,[CH2]C(C)C(C)(C)C + [CH2]N,335
C-N,[CH2]CC(C)C(C)(C)C + [NH2] (amino radical),353
C-C,C[CH]CCN + C[C](C)C (tert-butyl radical),339
C-C,C[C](C)C(C)CCN + [CH3] (methyl radical),353
C-H,[CH2]C(CCN)C(C)(C)C + [H] (hydrogen atom),419
C-H,C[C](CCN)C(C)(C)C + [H] (hydrogen atom),401
C-H,CC([CH]CN)C(C)(C)C + [H] (hydrogen atom),408
C-H,CC(C[CH]N)C(C)(C)C + [H] (hydrogen atom),381
N-H,CC(CC[NH])C(C)(C)C + [H] (hydrogen atom),415
C-H,[CH2]C(C)(C)C(C)CCN + [H] (hydrogen atom),425

CN=C(CCCl)OC

bond,radicals formed,bond dissociation enthalpy (kJ/mol)
C-N,[CH3] (methyl radical) + COC(=[N])CCCl,332
C-C,CN=[C]OC + [CH2]CCl,388
C-C,[CH2]C(=NC)OC + [CH2]Cl,340
C-Cl,[CH2]CC(=NC)OC + [Cl] (chlorine atom),356
C-O,CN=[C]CCCl + C[O] (methoxy radical),396
C-O,CN=C([O])CCCl + [CH3] (methyl radical),303
C-H,[CH2]N=C(CCCl)OC + [H] (hydrogen atom),375
C-H,CN=C([CH]CCl)OC + [H] (hydrogen atom),390
C-H,CN=C(C[CH]Cl)OC + [H] (hydrogen atom),411
C-H,[CH2]OC(CCCl)=NC + [H] (hydrogen atom),415

O=CC=Cc1cccc(-c2ccccc2)c1

bond,radicals formed,bond dissociation enthalpy (kJ/mol)
C-C,[CH]=O (formyl radical) + [CH]=Cc1cccc(-c2ccccc2)c1,416
C-C,[CH]=CC=O + [c]1cccc(-c2ccccc2)c1,497
C-C,O=CC=Cc1c[c]ccc1 + [c]1ccccc1 (phenyl radical),495
C-H,O=[C]C=Cc1cccc(-c2ccccc2)c1 + [H] (hydrogen atom),378
C-H,O=C[C]=Cc1cccc(-c2ccccc2)c1 + [H] (hydrogen atom),471
C-H,O=CC=[C]c1cccc(-c2ccccc2)c1 + [H] (hydrogen atom),439
C-H,O=CC=Cc1[c]ccc(-c2ccccc2)c1 + [H] (hydrogen atom),472
C-H,O=CC=Cc1c[c]cc(-c2ccccc2)c1 + [H] (hydrogen atom),472
C-H,O=CC=Cc1cc[c]c(-c2ccccc2)c1 + [H] (hydrogen atom),472
C-H,O=CC=Cc1cccc(-c2[c]cccc2)c1 + [H] (hydrogen atom),470
C-H,O=CC=Cc1cccc(-c2c[c]ccc2)c1 + [H] (hydrogen atom),471
C-H,O=CC=Cc1cccc(-c2cc[c]cc2)c1 + [H] (hydrogen atom),473
C-H,O=CC=Cc1[c]c(-c2ccccc2)ccc1 + [H] (hydrogen atom),470

COC(=O)CC(C)CC(N)=O

bond,radicals formed,bond dissociation enthalpy (kJ/mol)
C-O,[CH3] (methyl radical) + CC(CC(N)=O)CC([O])=O,370
C-O,C[O] (methoxy radical) + CC(C[C]=O)CC(N)=O,427
C-C,CO[C]=O + [CH2]C(C)CC(N)=O,404
C-C,[CH2]C(=O)OC + C[CH]CC(N)=O,364
C-C,COC(=O)C[CH]CC(N)=O + [CH3] (methyl radical),374
C-C,C[CH]CC(=O)OC + [CH2]C(N)=O,367
C-C,[CH2]C(C)CC(=O)OC + N[C]=O,376
C-N,COC(=O)CC(C)C[C]=O + [NH2] (amino radical),421
C-H,[CH2]OC(=O)CC(C)CC(N)=O + [H] (hydrogen atom),417
C-H,COC(=O)[CH]C(C)CC(N)=O + [H] (hydrogen atom),399
C-H,COC(=O)C[C](C)CC(N)=O + [H] (hydrogen atom),408
C-H,[CH2]C(CC(N)=O)CC(=O)OC + [H] (hydrogen atom),426
C-H,COC(=O)CC(C)[CH]C(N)=O + [H] (hydrogen atom),405
N-H,COC(=O)CC(C)CC([NH])=O + [H] (hydrogen atom),476